Calculated conformers (gas phase, atoms numbered as in the SMILES, hydrogens last, from a machine-learned potential, ±0.4 kJ/mol):

CC#C/C(O)=C/C(=O)CCC#N

conformer: shape | ΔE (kJ/mol)
1: C3-C4-O5-H16 180°; C4-C6-C7-O8 0°; C6-C7-C9-C10 -180°; C7-C9-C10-C11 180°; hydrogen bond O5-H···O8 1.67 Å | 0.0
2: C3-C4-O5-H16 -180°; C4-C6-C7-O8 0°; C6-C7-C9-C10 180°; C7-C9-C10-C11 180°; hydrogen bond O5-H···O8 1.67 Å | 0.0
3: C3-C4-O5-H16 -179°; C4-C6-C7-O8 0°; C6-C7-C9-C10 164°; C7-C9-C10-C11 -70°; hydrogen bond O5-H···O8 1.67 Å | 3.2
4: C3-C4-O5-H16 179°; C4-C6-C7-O8 0°; C6-C7-C9-C10 -163°; C7-C9-C10-C11 70°; hydrogen bond O5-H···O8 1.67 Å | 3.2
5: C3-C4-O5-H16 179°; C4-C6-C7-O8 0°; C6-C7-C9-C10 -156°; C7-C9-C10-C11 71°; hydrogen bond O5-H···O8 1.66 Å | 3.3

CC#C/C(O)=C\C(=O)CCC#N

1: C3-C4-O5-H16 0°; C4-C6-C7-O8 0°; C6-C7-C9-C10 180°; C7-C9-C10-C11 -180° | 0.0
2: C3-C4-O5-H16 0°; C4-C6-C7-O8 0°; C6-C7-C9-C10 180°; C7-C9-C10-C11 180° | 0.3
3: C3-C4-O5-H16 -1°; C4-C6-C7-O8 -2°; C6-C7-C9-C10 -169°; C7-C9-C10-C11 72° | 3.5
4: C3-C4-O5-H16 0°; C4-C6-C7-O8 1°; C6-C7-C9-C10 169°; C7-C9-C10-C11 -73° | 3.7
5: C3-C4-O5-H16 -2°; C4-C6-C7-O8 -177°; C6-C7-C9-C10 173°; C7-C9-C10-C11 -73° | 5.7

COCC(=O)/C=C\CCN

1: C1-O2-C3-C4 -73°; O2-C3-C4-O5 154°; C3-C4-C6-C7 161°; C6-C7-C8-C9 102°; C7-C8-C9-N10 -63° | 0.0
2: C1-O2-C3-C4 -71°; O2-C3-C4-O5 151°; C3-C4-C6-C7 162°; C6-C7-C8-C9 -92°; C7-C8-C9-N10 64° | 0.4
3: C1-O2-C3-C4 -179°; O2-C3-C4-O5 -180°; C3-C4-C6-C7 165°; C6-C7-C8-C9 87°; C7-C8-C9-N10 -178° | 2.7
4: C1-O2-C3-C4 180°; O2-C3-C4-O5 -177°; C3-C4-C6-C7 -163°; C6-C7-C8-C9 -105°; C7-C8-C9-N10 57° | 3.0
5: C1-O2-C3-C4 179°; O2-C3-C4-O5 177°; C3-C4-C6-C7 -162°; C6-C7-C8-C9 -91°; C7-C8-C9-N10 -59° | 4.5

C[C@H](CCO)[C@](Br)(CC#N)[C@@]1([N+](=O)[O-])S[C@H](N)C[C@H]1C

1: C1-C2-C3-C4 60°; C2-C3-C4-O5 174°; C3-C4-O5-H29 -66°; C1-C2-C6-Br7 -54°; C2-C6-C8-C9 49° | 0.0
2: C1-C2-C3-C4 75°; C2-C3-C4-O5 177°; C3-C4-O5-H29 68°; C1-C2-C6-Br7 -168°; C2-C6-C8-C9 -51° | 0.0
3: C1-C2-C3-C4 78°; C2-C3-C4-O5 -177°; C3-C4-O5-H29 -65°; C1-C2-C6-Br7 -168°; C2-C6-C8-C9 -51° | 0.3
4: C1-C2-C3-C4 91°; C2-C3-C4-O5 -173°; C3-C4-O5-H29 -177°; C1-C2-C6-Br7 82°; C2-C6-C8-C9 -59° | 2.8
5: C1-C2-C3-C4 60°; C2-C3-C4-O5 49°; C3-C4-O5-H29 55°; C1-C2-C6-Br7 -57°; C2-C6-C8-C9 40° | 5.2

C[C@H](CCO)[C@](Br)(CC#N)[C@@]1([N+](=O)[O-])S[C@@H](N)C[C@H]1C

1: C1-C2-C3-C4 95°; C2-C3-C4-O5 -60°; C3-C4-O5-H29 175°; C1-C2-C6-Br7 79°; C2-C6-C8-C9 -59° | 0.0
2: C1-C2-C3-C4 87°; C2-C3-C4-O5 61°; C3-C4-O5-H29 48°; C1-C2-C6-Br7 84°; C2-C6-C8-C9 -62° | 2.6
3: C1-C2-C3-C4 81°; C2-C3-C4-O5 54°; C3-C4-O5-H29 49°; C1-C2-C6-Br7 81°; C2-C6-C8-C9 75°; hydrogen bond O5-H···O13 2.11 Å | 8.1
4: C1-C2-C3-C4 79°; C2-C3-C4-O5 56°; C3-C4-O5-H29 50°; C1-C2-C6-Br7 77°; C2-C6-C8-C9 -50°; hydrogen bond O5-H···O13 2.13 Å | 12.7
5: C1-C2-C3-C4 164°; C2-C3-C4-O5 -42°; C3-C4-O5-H29 -61°; C1-C2-C6-Br7 -48°; C2-C6-C8-C9 59° | 20.3